# Vibrations, calculated (gas phase, harmonic)

## C(=N/c1cnccn1)/[C@@]12CCCC[C@@H]1c1nocc12, C14H14N4O

Vibrational wavenumbers, cm⁻¹: 40, 47, 67, 84, 92, 126, 146, 183, 209, 257, 273, 324, 362, 380, 425, 472, 508, 512, 560, 573, 584, 593, 610, 636, 688, 694, 766, 776, 804, 810, 835, 842, 846, 864, 895, 911, 941, 946, 955, 971, 985, 1006, 1017, 1028, 1074, 1075, 1081, 1097, 1111, 1125, 1168, 1181, 1208, 1209, 1230, 1246, 1259, 1267, 1288, 1301, 1313, 1333, 1364, 1376, 1386, 1390, 1406, 1411, 1432, 1484, 1493, 1499, 1501, 1517, 1560, 1566, 1619, 1626, 1707, 3025, 3036, 3048, 3059, 3075, 3083, 3089, 3091, 3103, 3108, 3179, 3191, 3200, 3264
Zero-point energy: 166.0 kcal/mol
Entropy at 298.15 K (vibrations below 60 cm^-1 counted as 60): 513.4 J/(mol K)
Rotational constants (GHz): 0.719, 0.317, 0.280

## C(=N/c1cnccn1)/[C@@]12CCCC[C@H]1c1nocc12, C14H14N4O

Vibrational wavenumbers, cm⁻¹: 26, 47, 72, 91, 131, 136, 187, 205, 231, 278, 311, 344, 365, 406, 419, 452, 477, 498, 521, 567, 586, 592, 636, 659, 680, 726, 776, 791, 800, 810, 833, 839, 847, 867, 880, 912, 937, 950, 953, 960, 977, 984, 989, 1028, 1058, 1073, 1075, 1076, 1101, 1150, 1178, 1183, 1206, 1207, 1219, 1251, 1265, 1267, 1275, 1304, 1315, 1338, 1351, 1360, 1373, 1382, 1411, 1417, 1436, 1492, 1496, 1501, 1507, 1514, 1566, 1574, 1619, 1627, 1703, 3022, 3027, 3033, 3051, 3060, 3085, 3089, 3103, 3113, 3118, 3179, 3186, 3201, 3282
Zero-point energy: 166.1 kcal/mol
Entropy at 298.15 K (vibrations below 60 cm^-1 counted as 60): 505.0 J/(mol K)
Rotational constants (GHz): 0.624, 0.317, 0.238

## C(=N\c1cnccn1)/[C@@]12CCCC[C@H]1c1nocc12, C14H14N4O

Vibrational wavenumbers, cm⁻¹: 27, 38, 61, 91, 123, 156, 181, 199, 255, 271, 279, 321, 368, 371, 422, 453, 458, 483, 520, 560, 568, 600, 615, 658, 681, 742, 772, 792, 800, 816, 828, 845, 857, 871, 892, 920, 936, 956, 958, 971, 988, 996, 1014, 1035, 1055, 1073, 1075, 1078, 1106, 1149, 1182, 1186, 1205, 1212, 1222, 1258, 1267, 1278, 1281, 1313, 1320, 1339, 1354, 1360, 1373, 1382, 1387, 1410, 1438, 1490, 1494, 1500, 1502, 1512, 1568, 1572, 1622, 1624, 1688, 3022, 3025, 3050, 3051, 3055, 3059, 3084, 3100, 3105, 3115, 3180, 3193, 3200, 3275
Zero-point energy: 166.0 kcal/mol
Entropy at 298.15 K (vibrations below 60 cm^-1 counted as 60): 509.4 J/(mol K)
Rotational constants (GHz): 0.591, 0.251, 0.210

## C(#Cc1nnns1)CCO/C=N\[C@@H]1CSc2ccccc21, C14H12N4OS2

Vibrational wavenumbers, cm⁻¹: 16, 21, 24, 43, 63, 75, 81, 117, 143, 156, 172, 195, 238, 288, 335, 346, 364, 397, 407, 420, 445, 466, 477, 482, 516, 538, 572, 592, 634, 642, 662, 696, 710, 733, 738, 760, 769, 800, 873, 881, 894, 936, 941, 954, 970, 995, 999, 1020, 1044, 1060, 1064, 1078, 1083, 1095, 1145, 1159, 1167, 1173, 1211, 1216, 1251, 1253, 1268, 1293, 1305, 1319, 1334, 1363, 1368, 1401, 1424, 1459, 1470, 1479, 1483, 1499, 1513, 1621, 1638, 1727, 2307, 3008, 3050, 3054, 3072, 3102, 3132, 3140, 3143, 3181, 3189, 3197, 3206
Zero-point energy: 152.0 kcal/mol
Entropy at 298.15 K (vibrations below 60 cm^-1 counted as 60): 589.9 J/(mol K)
Rotational constants (GHz): 0.359, 0.192, 0.157